**Bond dissociation enthalpies of CC(C)(C)c1cccc2ccc(F)cc12, computed (isolated molecules, 298.15 K, ±0.03 eV)**

| bond | radicals formed | bond dissociation enthalpy (eV) |
| --- | --- | --- |
| C-F | CC(C)(C)c1cccc2cc[c]cc12 + [F] | 5.489 |
| C-H | CC(C)(C)c1cccc2c[c]c(F)cc12 + [H] | 5.000 |
| C-H | CC(C)(C)c1cc[c]c2ccc(F)cc12 + [H] | 4.913 |
| C-H | CC(C)(C)c1cccc2[c]cc(F)cc12 + [H] | 4.908 |
| C-H | CC(C)(C)c1c[c]cc2ccc(F)cc12 + [H] | 4.888 |
| C-H | CC(C)(C)c1cccc2ccc(F)[c]c12 + [H] | 4.799 |
| C-H | CC(C)(C)c1[c]ccc2ccc(F)cc12 + [H] | 4.768 |
| C-H | [CH2]C(C)(C)c1cccc2ccc(F)cc12 + [H] | 4.315 |
| C-C | C[C](C)C + Fc1ccc2ccc[c]c2c1 | 4.067 |
| C-C | [CH3] + C[C](C)c1cccc2ccc(F)cc12 | 3.218 |